## Proton affinities (computed, isolated molecules, 298.15 K, machine-learned potential, ±0.6 kcal/mol)

### O=C1CCC(O)CC1Cc1ccccc1

ion formed                    atom  proton affinity (kcal/mol)
OC1CCC(=[OH+])C(Cc2ccccc2)C1  O     208.1
O=C1CCC([OH2+])CC1Cc1ccccc1   O     197.1

### CC(=O)Oc1cccc(C(=O)OCS(C)(=O)=O)c1

ion formed                              atom  proton affinity (kcal/mol)
CC(=O)Oc1cccc(C(=[OH+])OCS(C)(=O)=O)c1  O     203.9
CC(=[OH+])Oc1cccc(C(=O)OCS(C)(=O)=O)c1  O     203.0
CC(=O)Oc1cccc(C(=O)OCS(C)(=O)=[OH+])c1  O     202.6
CC(=O)Oc1cccc(C(=O)[OH+]CS(C)(=O)=O)c1  O     182.9

### CCCC(=S)OCc1ccc(C(F)(F)F)cc1

ion formed                        atom  proton affinity (kcal/mol)
CCCC(=[SH+])OCc1ccc(C(F)(F)F)cc1  S     206.0
CCCC(=S)[OH+]Cc1ccc(C(F)(F)F)cc1  O     180.2

### C=Cc1ccc(S(C)(=O)=O)nc1

ion formed                   atom  proton affinity (kcal/mol)
C=Cc1ccc(S(C)(=O)=O)[nH+]c1  N     217.4
C=Cc1ccc(S(C)(=O)=[OH+])nc1  O     203.0

### C=C(C)C(=O)CC=O

ion formed           atom  proton affinity (kcal/mol)
C=C(C)C(=[OH+])CC=O  O     205.9

### CC(=O)Oc1ccnc(Br)n1

ion formed               atom  proton affinity (kcal/mol)
CC(=O)Oc1cc[nH+]c(Br)n1  N     214.0
CC(=O)Oc1ccnc(Br)[nH+]1  N     213.4